## Conformers (computed, isolated molecules, atoms numbered as in the SMILES, hydrogens last, ±0.4 kJ/mol)

### CC/C(=N\C)OC(C)=O

| conformer | shape | ΔE (kJ/mol) |
| --- | --- | --- |
| 1 | C1-C2-C3-N4 101°; C2-C3-O6-C7 -81°; C3-O6-C7-C8 -179° | 0.0 |
| 2 | C1-C2-C3-N4 152°; C2-C3-O6-C7 -70°; C3-O6-C7-C8 180° | 1.4 |
| 3 | C1-C2-C3-N4 -106°; C2-C3-O6-C7 82°; C3-O6-C7-C8 -180° | 1.8 |
| 4 | C1-C2-C3-N4 114°; C2-C3-O6-C7 109°; C3-O6-C7-C8 170° | 2.0 |
| 5 | C1-C2-C3-N4 100°; C2-C3-O6-C7 155°; C3-O6-C7-C8 -39° | 9.1 |

### CC/C(=N/C)c1ccc(C#N)cc1

| conformer | shape | ΔE (kJ/mol) |
| --- | --- | --- |
| 1 | C1-C2-C3-N4 113°; C2-C3-C6-C7 -65° | 0.0 |
| 2 | C1-C2-C3-N4 -79°; C2-C3-C6-C7 117° | 6.3 |

### CC/C(=N\C)c1ccc(C#N)cc1

| conformer | shape | ΔE (kJ/mol) |
| --- | --- | --- |
| 1 | C1-C2-C3-N4 -94°; C2-C3-C6-C7 176° | 0.0 |
| 2 | C1-C2-C3-N4 -90°; C2-C3-C6-C7 -8° | 0.3 |

### CC/C(CC(=O)O)=N/C

| conformer | shape | ΔE (kJ/mol) |
| --- | --- | --- |
| 1 | C1-C2-C3-C4 178°; C2-C3-C4-C5 -92°; C3-C4-C5-O6 5°; C4-C5-O7-H17 -179° | 0.0 |
| 2 | C1-C2-C3-C4 75°; C2-C3-C4-C5 94°; C3-C4-C5-O6 106°; C4-C5-O7-H17 178° | 1.7 |
| 3 | C1-C2-C3-C4 69°; C2-C3-C4-C5 -120°; C3-C4-C5-O6 -135°; C4-C5-O7-H17 179° | 2.8 |
| 4 | C1-C2-C3-C4 73°; C2-C3-C4-C5 93°; C3-C4-C5-O6 -7°; C4-C5-O7-H17 179° | 3.3 |

### CC/C(CC(=O)O)=N\C

| conformer | shape | ΔE (kJ/mol) |
| --- | --- | --- |
| 1 | C1-C2-C3-C4 87°; C2-C3-C4-C5 -165°; C3-C4-C5-O6 167°; C4-C5-O7-H17 5°; hydrogen bond O7-H···N8 1.70 Å | 0.0 |
| 2 | C1-C2-C3-C4 -96°; C2-C3-C4-C5 -70°; C3-C4-C5-O6 2°; C4-C5-O7-H17 179° | 10.1 |
| 3 | C1-C2-C3-C4 114°; C2-C3-C4-C5 -63°; C3-C4-C5-O6 -3°; C4-C5-O7-H17 179° | 11.7 |
| 4 | C1-C2-C3-C4 -88°; C2-C3-C4-C5 170°; C3-C4-C5-O6 102°; C4-C5-O7-H17 177° | 14.9 |

### CC/C(CC(C)=O)=N/C

| conformer | shape | ΔE (kJ/mol) |
| --- | --- | --- |
| 1 | C1-C2-C3-C4 178°; C2-C3-C4-C5 -100°; C3-C4-C5-C6 174° | 0.0 |
| 2 | C1-C2-C3-C4 71°; C2-C3-C4-C5 114°; C3-C4-C5-C6 -49° | 1.0 |
| 3 | C1-C2-C3-C4 78°; C2-C3-C4-C5 73°; C3-C4-C5-C6 74° | 1.6 |
| 4 | C1-C2-C3-C4 68°; C2-C3-C4-C5 -123°; C3-C4-C5-C6 47° | 2.0 |